(AlN)20 clusters by shape (machine-learned potential, ±1.7 kJ/mol), computed

shape                         neighbours per atom  length × width × height (Å)  energy above the lowest of the shapes tried (kJ/mol)
stack of 4 rings of 10 atoms  3.5                  6.3 × 6.0 × 5.8              390
stack of 5 rings of 8 atoms   3.6                  7.6 × 4.8 × 4.8              201
block of 2 × 4 × 5 atoms      4.1                  7.7 × 6.0 × 2.2              292
hollow cage                   3.0                  8.2 × 7.5 × 4.8              0

Lowest (Å):
N 2.209 -0.075 3.272
Al 0.674 -0.508 4.177
Al 1.986 -1.718 2.540
N 0.543 -2.203 3.557
Al 2.001 1.216 2.064
N -0.719 0.538 4.420
Al -0.575 2.050 3.419
N 0.899 2.613 2.546
N 2.307 -2.242 0.863
N 2.426 0.854 0.318
Al 2.397 -0.861 -0.332
Al -0.832 -2.537 2.456
Al 1.118 -3.515 0.409
N -0.496 -3.778 1.238
Al -2.023 0.147 3.176
N -2.109 -1.267 2.080
N -2.208 1.853 2.621
Al 0.397 3.572 1.129
Al -2.183 2.202 0.880
N -1.293 3.684 0.426
Al 2.176 2.201 -0.890
N 1.287 3.683 -0.434
N 2.097 -1.267 -2.094
N 2.200 1.853 -2.632
Al 2.013 0.148 -3.189
N 0.482 -3.777 -1.255
Al 0.819 -2.535 -2.471
Al -1.132 -3.513 -0.426
Al -2.407 -0.859 0.318
N -2.320 -2.239 -0.878
N -2.434 0.857 -0.330
Al -0.403 3.574 -1.138
N -0.906 2.618 -2.556
Al -2.009 1.221 -2.075
Al 0.567 2.054 -3.429
N 0.709 0.543 -4.432
N -0.555 -2.198 -3.572
Al -0.685 -0.502 -4.190
Al -1.998 -1.712 -2.555
N -2.220 -0.069 -3.285

---

(CdSe)6 clusters by shape (±0.017 eV)

shape: six-sided drum, flat ring, block of 2 × 2 × 3 atoms
neighbours per atom: 3.0, 2.0, 3.3
length × width × height (Å): 5.6 × 4.9 × 3.0, 9.6 × 8.4 × 0.1, 5.3 × 3.4 × 3.2
energy above the lowest (eV): 0.00, 2.06, 1.09

Lowest (Å):
12
Cd6Se6
Cd      2.359     -0.729      0.932
Se     -0.850     -0.706     -2.963
Se      3.172      1.129     -0.937
Cd      1.545     -0.443     -2.120
Cd     -0.680     -2.113     -0.593
Se      1.455      0.795      2.771
Cd     -0.941      0.544      1.924
Se     -1.190      2.812      0.376
Cd     -1.746      0.827     -1.130
Se      1.801     -2.714     -0.572
Cd      1.291      2.210      0.411
Se     -2.566     -1.029      0.741

---

(KCl)8 clusters by shape (machine-learned potential, ±1.7 kJ/mol)

shape                        neighbours per atom  length × width × height (Å)  energy above the lowest (kJ/mol)
stack of 2 rings of 8 atoms  3.0                  7.2 × 7.2 × 3.1              76
block of 2 × 2 × 4 atoms     3.5                  9.0 × 3.1 × 3.1              0

Lowest (Å):
Cl (0.05, -2.04, 4.56); K (-2.06, 0.01, 4.46); K (2.00, 0.16, 4.48); Cl (-0.11, 2.21, 4.48); K (0.07, -2.11, 1.56); Cl (-2.21, -0.06, 1.49); Cl (2.17, 0.12, 1.52); Cl (0.12, -2.22, -1.45); K (2.14, 0.08, -1.49); K (-0.10, 2.17, 1.48); K (-2.12, -0.13, -1.52); Cl (-0.10, 2.17, -1.53); K (0.14, -2.11, -4.42); Cl (-2.09, -0.19, -4.51); Cl (2.15, 0.04, -4.49); K (-0.08, 1.96, -4.49)

---

(PbS)24 clusters by shape (machine-learned potential, ±0.017 eV)

| shape | neighbours per atom | length × width × height (Å) | energy above the lowest of the shapes tried (eV) |
| --- | --- | --- | --- |
| hollow cage | 3.0 | 12.4 × 12.3 × 6.0 | 1.79 |
| irregular | 3.5 | 20.6 × 5.6 × 4.9 | 0.00 |

Lowest (Å):
48
Pb24S24
Pb      2.736      0.003     -1.174
S       1.245      2.133     -1.325
Pb     -1.345      2.354     -1.178
S      -2.441     -0.004     -1.331
Pb     -1.340     -2.360     -1.180
S       1.250     -2.132     -1.323
S       2.510      0.001      1.566
Pb      1.413      2.425      1.470
S      -1.235      2.154      1.562
Pb     -2.788     -0.008      1.458
S      -1.231     -2.167      1.562
Pb      1.419     -2.427      1.467
Pb      2.760      0.005      4.609
S       1.235      2.137      4.534
Pb     -1.375      2.383      4.600
S      -2.462     -0.003      4.531
Pb     -1.367     -2.385      4.599
S       1.243     -2.133      4.536
S       2.480      0.003      7.488
Pb      1.386      2.400      7.439
S      -1.236      2.141      7.482
Pb     -2.764     -0.006      7.434
S      -1.232     -2.149      7.483
Pb      1.392     -2.396      7.439
Pb      2.768      0.006     10.479
S       1.235      2.150     10.424
Pb     -1.387      2.401     10.464
S      -2.469     -0.001     10.421
Pb     -1.377     -2.399     10.469
S       1.245     -2.144     10.426
S       2.457      0.011     13.376
Pb      1.366      2.396     13.307
S      -1.242      2.144     13.372
Pb     -2.755      0.002     13.299
S      -1.233     -2.133     13.374
Pb      1.377     -2.378     13.311
Pb      2.797      0.020     16.445
S       1.235      2.176     16.346
Pb     -1.415      2.427     16.442
S      -2.504     -0.002     16.344
Pb     -1.401     -2.424     16.439
S       1.246     -2.143     16.344
S       2.454      0.015     19.235
Pb      1.347      2.367     19.087
S      -1.243      2.132     19.233
Pb     -2.725     -0.004     19.085
S      -1.230     -2.131     19.234
Pb      1.361     -2.345     19.084

---

(RbF)10 clusters by shape (±0.4 kcal/mol)

| shape | neighbours per atom | length × width × height (Å) | energy above the lowest of the shapes tried (kcal/mol) |
| --- | --- | --- | --- |
| stack of 2 rings of 10 atoms | 3.0 | 8.4 × 8.1 × 2.8 | 29.0 |
| hollow cage | 3.0 | 7.7 × 7.1 × 5.6 | 20.8 |
| block of 2 × 2 × 5 atoms | 3.6 | 10.6 × 2.9 × 2.8 | 0.0 |

Lowest (Å):
F 1.154 1.311 5.273
Rb -1.415 1.255 5.320
Rb 1.470 -1.239 5.308
F -1.099 -1.296 5.286
Rb 1.333 1.526 2.650
F -1.362 1.214 2.694
F 1.422 -1.184 2.680
F 1.190 1.395 -0.016
Rb 1.526 -1.266 -0.012
Rb -1.273 -1.496 2.662
Rb -1.489 1.308 0.005
F -1.153 -1.352 0.010
Rb 1.270 1.526 -2.683
F -1.420 1.181 -2.686
F 1.386 -1.184 -2.700
F 1.053 1.296 -5.302
Rb 1.407 -1.249 -5.327
Rb -1.305 -1.529 -2.639
Rb -1.515 1.197 -5.311
F -1.161 -1.348 -5.267

---

(ZnS)5 clusters by shape (machine-learned potential, ±0.4 kcal/mol)

shape	neighbours per atom	length × width × height (Å)	energy above the lowest (kcal/mol)
puckered ring	2.0	6.1 × 6.0 × 2.1	0.0
flat ring	2.0	6.9 × 6.6 × 0.1	1.7

Lowest (Å):
Zn 0.479 -0.051 1.904
S 0.454 -2.122 2.415
Zn 0.868 -1.848 4.495
S 1.302 -1.742 6.583
Zn 0.491 0.193 6.986
S 0.474 2.023 1.387
Zn -1.112 2.467 2.749
S -2.680 2.858 4.145
Zn -1.443 2.472 5.845
S -0.219 2.125 7.559